## Geometry (calculated, gas phase, Å, at the energy minimum)

21
C9H10FN
H -0.944 2.694 0.728
H -1.854 2.608 -1.560
C -0.240 0.666 0.724
H 2.154 -0.751 0.879
H -0.177 1.459 2.751
H 1.694 0.307 3.575
C -1.381 1.734 -1.136
H -1.118 -1.771 -3.047
H 0.232 -1.409 0.407
C -1.276 0.565 -1.887
H -1.660 0.528 -2.898
F 0.768 -2.082 -2.424
H 3.133 -0.846 2.229
C 1.394 0.129 2.551
C -0.181 -0.508 -0.030
C -0.568 -1.832 -2.110
C -0.684 -0.561 -1.330
H -0.920 -2.688 -1.535
C 0.308 0.766 2.078
C -0.869 1.782 0.151
N 2.190 -0.791 1.885
SMILES: N/C=C\c1cccc(CF)c1